(KI)8 clusters (machine-learned potential, ±0.05 eV), computed

isomer  shape    neighbours per atom  relative energy (eV)
A       long     3.5                  0.0
B       compact  3.5                  0.2
C       compact  3.6                  0.3
D       compact  3.6                  0.4
E       compact  3.5                  0.4
F       compact  3.8                  0.4

Isomer A (Å):
16
K8I8
I       2.331     -2.057      0.798
I       4.864      0.410      4.289
K      -1.023      3.050     -3.504
I       1.404     -2.927      5.597
K       2.846      1.239      1.698
I      -3.720      3.349     -1.564
K      -0.385     -1.862      2.924
I       0.055      1.465      3.724
I      -2.461     -1.077      0.346
K       4.059     -2.749      3.588
K      -4.115      0.125     -2.314
I       1.111      2.311     -1.023
K      -1.725      2.248      0.940
K       0.308     -0.977     -1.717
I      -1.544     -0.111     -4.421
K       2.085      0.293      6.126

Neighbours:
I: 4 with 4 K, 4 with 3 K
K: 4 with 3 I, 4 with 4 I

Isomer B (Å):
K (-2.27, -1.52, 0.02); K (4.43, 2.94, 1.36); I (1.69, 4.83, 1.69); I (-1.84, -0.70, 3.26); K (2.35, -0.50, -1.28); K (0.96, -2.45, 3.04); K (1.39, 4.07, -1.53); K (-1.41, 0.12, -4.17); I (-0.72, 1.44, -1.11); I (4.17, 2.36, -1.89); I (-3.22, -2.45, -3.10); I (0.63, -3.41, -0.13); I (1.48, -1.42, -4.49); I (2.94, 0.08, 2.19); K (-0.25, -3.98, -3.30); K (0.02, 1.94, 2.28)

Neighbours:
I: 5 with 3 K, 2 with 4 K, 1 with 5 K
K: 5 with 3 I, 2 with 4 I, 1 with 5 I

Isomer C (Å):
atom,x,y,z
I,3.678,-1.239,0.658
K,2.967,1.975,1.179
K,-3.309,-0.262,0.327
K,0.047,2.188,-2.326
I,-2.653,-3.158,-1.466
I,1.065,-0.776,-3.868
I,-3.255,1.548,-2.597
I,0.792,-4.834,1.525
I,-0.115,0.777,0.809
K,4.039,-0.014,-2.474
I,-2.769,-1.935,3.254
K,0.633,-1.830,2.955
I,3.291,3.175,-1.872
K,-2.284,-1.203,-4.124
K,-2.490,-4.737,1.512
K,0.732,-2.462,-0.885

Neighbours:
I: 4 with 3 K, 3 with 4 K, 1 with 5 K
K: 4 with 3 I, 3 with 4 I, 1 with 5 I

(NaCl)8 clusters (±0.5 kcal/mol)

| isomer | shape | neighbours per atom | relative energy (kcal/mol) |
| --- | --- | --- | --- |
| A | long | 3.5 | 0 |
| B | compact | 3.2 | 6 |
| C | compact | 3.0 | 10 |
| D | compact | 3.4 | 10 |

Isomer A (Å):
atom,x,y,z
Na,0.151,0.144,0.211
Cl,-0.103,-0.085,2.813
Na,0.053,0.099,5.462
Cl,-0.056,0.016,8.113
Cl,-0.026,2.745,0.078
Na,0.072,2.655,2.728
Cl,-0.094,2.841,5.376
Na,0.151,2.615,7.978
Cl,2.752,-0.074,0.106
Na,2.639,0.061,2.756
Cl,2.794,-0.071,5.407
Na,2.546,0.203,8.003
Na,2.573,2.530,0.194
Cl,2.815,2.802,2.792
Na,2.647,2.672,5.442
Cl,2.752,2.805,8.091

Neighbours:
Cl: 4 with 4 Na, 4 with 3 Na
Na: 4 with 3 Cl, 4 with 4 Cl

Isomer B (Å):
16
Na8Cl8
Cl     -3.299     -0.030     -2.854
Na      0.625     -2.530      1.537
Na      1.156     -0.742     -1.541
Cl      1.417      2.348      3.028
Na     -1.844     -2.186     -2.938
Na      2.578      0.050      2.704
Na     -0.111      2.786      0.985
Cl      2.706     -1.318      0.499
Cl     -0.062      1.695     -1.385
Cl      0.680     -1.407      3.866
Na     -2.311      0.297     -0.405
Cl     -1.042     -2.119     -0.427
Na     -1.074      1.015     -3.718
Na     -0.636      0.831      3.773
Cl      0.296     -1.179     -4.021
Cl     -2.258      1.576      1.883

Neighbours:
Cl: 6 with 3 Na, 2 with 4 Na
Na: 6 with 3 Cl, 2 with 4 Cl

Isomer C (Å):
Cl (0.14, -1.94, 3.51); Na (-1.72, -0.08, 3.33); Na (1.72, 0.11, 3.33); Cl (-0.14, 1.97, 3.51); Na (-0.62, -2.51, 1.08); Cl (-2.68, -0.87, 1.04); Cl (2.66, 0.87, 1.03); Cl (0.87, -2.68, -1.03); Na (2.52, -0.62, -1.08); Na (0.61, 2.52, 1.07); Na (-2.50, 0.61, -1.07); Cl (-0.86, 2.67, -1.05); Na (0.09, -1.73, -3.33); Cl (-1.96, -0.15, -3.50); Cl (1.95, 0.13, -3.52); Na (-0.10, 1.71, -3.34)

Neighbours:
Cl: 8 with 3 Na
Na: 8 with 3 Cl

(NaNO3)2 clusters (±0.05 eV)

| isomer | shape | neighbours per atom | relative energy (eV) |
| --- | --- | --- | --- |
| A | flattened | 2.8 | 0.0 |
| B | long | 2.6 | 0.2 |
| C | flat | 2.4 | 0.3 |
| D | flat | 2.4 | 0.3 |

Isomer A (Å):
N -1.015 0.488 -0.089
O -1.301 -0.533 0.616
Na 1.031 -0.775 0.949
O -1.685 0.721 -1.109
O -0.040 1.187 0.234
N 0.186 -2.858 -0.392
O 0.853 -3.093 0.630
Na -1.861 -1.596 -1.429
O -0.790 -3.556 -0.716
O 0.476 -1.839 -1.097

Neighbours:
N: 2 with 3 O
Na: 2 with 4 O
O: 4 with 1 N and 1 Na, 2 with 1 N and 2 Na

Isomer B (Å):
10
Na2N2O6
Na     -1.824      0.554     -0.248
N       1.291     -0.182     -1.359
O       1.282     -1.349     -1.687
O       2.278      0.573     -1.532
O       0.259      0.350     -0.800
N      -1.336      2.972     -0.983
O      -0.602      3.683     -1.685
Na      1.218      2.477     -0.752
O      -0.967      2.681      0.202
O      -2.393      2.479     -1.419

Neighbours:
N: 2 with 3 O
Na: 1 with 3 O, 1 with 4 O
O: 3 with 1 N and 1 Na, 2 with 1 N and 2 Na, 1 with 1 N

Isomer C (Å):
10
Na2N2O6
O      -0.854     -2.920     -2.450
O      -0.083     -1.431     -1.068
N       1.174      1.352      1.512
N      -0.389     -1.818     -2.258
O       0.831      0.981      0.327
O      -0.177     -0.992     -3.181
Na      0.616      0.647     -1.796
Na      0.139     -1.102      1.055
O       1.664      2.443      1.702
O       0.969      0.522      2.434

Neighbours:
N: 2 with 3 O
Na: 2 with 3 O
O: 2 with 1 N, 2 with 1 N and 2 Na, 2 with 1 N and 1 Na

(RbF)3 clusters (from a machine-learned potential, ±0.05 eV)

isomer: A, B, C, D
shape: flat, flat, long, flat
neighbours per atom: 2.3, 2.0, 2.7, 2.0
relative energy (eV): 0.0, 0.1, 0.1, 0.9

Isomer A (Å):
Rb -0.207 1.529 13.232
F -0.065 0.088 11.169
Rb -0.056 -1.307 9.071
F 1.863 -2.492 9.943
Rb 2.170 -1.278 12.181
F 1.721 0.357 14.105

Neighbours:
F: 2 with 2 Rb, 1 with 3 Rb
Rb: 2 with 2 F, 1 with 3 F

Isomer B (Å):
F (0.03, 1.05, 2.63); Rb (1.29, -0.87, 3.56); F (-0.56, 1.25, -1.03); Rb (-0.99, 2.59, 0.97); F (1.60, -2.11, 1.47); Rb (0.59, -0.92, -0.50)

Neighbours:
F: 3 with 2 Rb
Rb: 3 with 2 F

Isomer C (Å):
Rb (0.49, -0.03, -2.01); F (0.39, 1.75, -0.31); Rb (1.93, 0.34, 0.98); F (0.75, -1.86, -0.05); Rb (2.80, -2.92, -0.90); F (3.06, -0.51, -1.32)

Neighbours:
F: 2 with 3 Rb, 1 with 2 Rb
Rb: 2 with 3 F, 1 with 2 F

HgCl2 clusters (±0.05 eV)

isomer	shape	neighbours per atom	relative energy (eV)
A	straight	1.3	0.0
B	flat	1.3	3.3

Isomer A (Å):
Hg 0.644 -1.017 -1.491
Cl 2.211 -0.596 0.054
Cl -0.923 -1.439 -3.036

Neighbours:
Cl: 2 with 1 Hg
Hg: 1 with 2 Cl

Isomer B (Å):
atom,x,y,z
Cl,1.119,0.783,-0.832
Cl,-0.852,0.823,0.998
Hg,-0.086,-1.362,-0.110

Neighbours:
Cl: 2 with 1 Hg
Hg: 1 with 2 Cl

LiNC clusters (machine-learned potential, ±0.5 kcal/mol)

| isomer | shape | neighbours per atom | relative energy (kcal/mol) |
| --- | --- | --- | --- |
| A | straight | 1.3 | 0 |
| B | straight | 1.3 | 2 |
| C | flat | 1.3 | 5 |

Isomer A (Å):
N 1.515 -1.039 -2.819
C 1.368 -0.675 -3.928
Li 1.740 -1.582 -1.153

Neighbours:
C: 1 with 1 N
Li: 1 with 1 N
N: 1 with 1 C and 1 Li

Isomer B (Å):
3
CLiN
N       1.665     -3.586     -3.523
C       1.709     -3.147     -2.443
Li      1.780     -2.425     -0.672

Neighbours:
C: 1 with 1 Li and 1 N
Li: 1 with 1 C
N: 1 with 1 C

Isomer C (Å):
3
CLiN
C      -0.742     -1.950      1.530
Li     -0.028     -0.339      2.216
N      -0.949     -1.950      0.378

Neighbours:
C: 1 with 1 Li and 1 N
Li: 1 with 1 C
N: 1 with 1 C